## Reaction energies (computed, isolated molecules, 298.15 K, ±0.5 kcal/mol)

{"reaction": "C=Cc1cc(S)on1 ⇌ C#Cc1cc(S)on1 + [H][H] (hydrogen)", "type": "reverse of the hydrogenation of the C#C bond to C=C", "heat_of_reaction_kcal_per_mol": 45.0, "delta_g_kcal_per_mol": 36.1}
{"reaction": "C#Cc1noc(S)c1Cl + Cl (hydrogen chloride) ⇌ C#Cc1cc(S)on1 + ClCl (chlorine)", "type": "reverse of the chlorination of the aromatic ring", "heat_of_reaction_kcal_per_mol": 24.7, "delta_g_kcal_per_mol": 23.7}
{"reaction": "C#Cc1noc(S)c1[N+](=O)[O-] + O (water) ⇌ C#Cc1cc(S)on1 + O[N+](=O)[O-] (nitric acid)", "type": "reverse of the nitration of the aromatic ring with nitric acid", "heat_of_reaction_kcal_per_mol": 24.3, "delta_g_kcal_per_mol": 21.9}
{"reaction": "C=CC=NCC=C ⇌ C#CCN=CC=C + [H][H] (hydrogen)", "type": "reverse of the hydrogenation of the C#C bond to C=C", "heat_of_reaction_kcal_per_mol": 42.4, "delta_g_kcal_per_mol": 33.6}
{"reaction": "C#CCN=CC(Br)CBr ⇌ C#CCN=CC=C + BrBr (bromine)", "type": "reverse of the addition of bromine to the C=C bond", "heat_of_reaction_kcal_per_mol": 24.6, "delta_g_kcal_per_mol": 13.4}
{"reaction": "C#CCN=CCCO ⇌ C#CCN=CC=C + O (water)", "type": "reverse of the addition of water to the C=C bond", "heat_of_reaction_kcal_per_mol": 8.7, "delta_g_kcal_per_mol": -2.7}
{"reaction": "C#CCN=CC(C)Cl ⇌ C#CCN=CC=C + Cl (hydrogen chloride)", "type": "reverse of the addition of hydrogen chloride to the C=C bond", "heat_of_reaction_kcal_per_mol": 13.3, "delta_g_kcal_per_mol": 2.9}
{"reaction": "C#CCN=CC(C)Br ⇌ C#CCN=CC=C + Br (hydrogen bromide)", "type": "reverse of the addition of hydrogen bromide to the C=C bond", "heat_of_reaction_kcal_per_mol": 15.6, "delta_g_kcal_per_mol": 5.0}
{"reaction": "C#C (acetylene) + C=CC=NCC ⇌ C#CCN=CC=C + C (methane)", "type": "reverse of the exchange of groups with methane", "heat_of_reaction_kcal_per_mol": -3.5, "delta_g_kcal_per_mol": -3.5}
{"reaction": "C#CCNCC=C ⇌ C#CCN=CC=C + [H][H] (hydrogen)", "type": "reverse of the hydrogenation of the C=N bond", "heat_of_reaction_kcal_per_mol": 18.9, "delta_g_kcal_per_mol": 10.2}
{"reaction": "C#CCN=C + C=CC (propene) ⇌ C#CCN=CC=C + C (methane)", "type": "reverse of the exchange of groups with methane", "heat_of_reaction_kcal_per_mol": -10.7, "delta_g_kcal_per_mol": -8.6}